**Proton affinities, calculated (isolated molecules, 298.15 K, ±1.8 kJ/mol)**

CON1CC1C#N:

ion formed	atom	proton affinity (kJ/mol)
CO[NH+]1CC1C#N	N	820.8
CON1CC1C#[NH+]	N	792.7
C[OH+]N1CC1C#N	O	751.0

FCc1cnn[nH]1:

ion formed	atom	proton affinity (kJ/mol)
FCc1c[nH+]n[nH]1	N	895.6
FCc1cn[nH+][nH]1	N	849.3

C#CCOC(C)=S:

ion formed	atom	proton affinity (kJ/mol)
C#CCOC(C)=[SH+]	S	846.2
C#CC[OH+]C(C)=S	O	733.7